Conformers of CCC(=O)/C=C\[C@H](O)C1CC1, calculated (isolated molecules, atoms numbered as in the SMILES, hydrogens last, ±0.004 eV)

conformer: shape, ΔE (eV)
1: C1-C2-C3-O4 -3°; C2-C3-C5-C6 -161°; C5-C6-C7-O8 -71°; C6-C7-O8-H20 70°; C6-C7-C9-C10 84°; hydrogen bond O8-H···O4 1.95 Å, 0.000
2: C1-C2-C3-O4 -1°; C2-C3-C5-C6 -174°; C5-C6-C7-O8 40°; C6-C7-O8-H20 -61°; C6-C7-C9-C10 -152°; hydrogen bond O8-H···O4 1.81 Å, 0.043
3: C1-C2-C3-O4 4°; C2-C3-C5-C6 160°; C5-C6-C7-O8 -137°; C6-C7-O8-H20 -167°; C6-C7-C9-C10 -160°, 0.047